Computed bond dissociation enthalpy by substituent (gas phase, 298.15 K, machine-learned potential, ±0.02 eV)

| substituent | molecule | product | bond dissociation enthalpy (eV) |
| --- | --- | --- | --- |
| bromo | OCC(O)CBr | [CH2]O + O[CH]CBr | 3.555 |
| methylsulfonyl | CS(=O)(=O)CC(O)CO | CS(=O)(=O)C[CH]O + [CH2]O | 3.591 |
| acetoxy | CC(=O)OCC(O)CO | CC(=O)OC[CH]O + [CH2]O | 3.608 |
| nitro | O=[N+]([O-])CC(O)CO | O=[N+]([O-])C[CH]O + [CH2]O | 3.629 |
| tert-butyl | CC(C)(C)CC(O)CO | CC(C)(C)C[CH]O + [CH2]O | 3.641 |
| methylthio | CSCC(O)CO | CSC[CH]O + [CH2]O | 3.647 |
| hydroxymethyl | OCCC(O)CO | O[CH]CCO + [CH2]O | 3.648 |
| aminomethyl | NCCC(O)CO | NCC[CH]O + [CH2]O | 3.649 |
| chloro | OCC(O)CCl | [CH2]O + O[CH]CCl | 3.657 |
| dimethylamino | CN(C)CC(O)CO | CN(C)C[CH]O + [CH2]O | 3.663 |
| mercapto | OCC(O)CS | [CH2]O + O[CH]CS | 3.670 |
| amino | NCC(O)CO | NC[CH]O + [CH2]O | 3.675 |
| hydroxy | glycerol (OCC(O)CO) | [CH2]O + O[CH]CO | 3.684 |
| cyclopropyl | OCC(O)CC1CC1 | [CH2]O + O[CH]CC1CC1 | 3.689 |
| H | CC(O)CO | C[CH]O + [CH2]O | 3.691 |
| fluoro | OCC(O)CF | [CH2]O + O[CH]CF | 3.691 |
| isopropyl | CC(C)CC(O)CO | CC(C)C[CH]O + [CH2]O | 3.691 |
| trifluoromethyl | OCC(O)CC(F)(F)F | [CH2]O + O[CH]CC(F)(F)F | 3.693 |
| vinyl | C=CCC(O)CO | C=CC[CH]O + [CH2]O | 3.693 |
| benzyl | OCC(O)CCc1ccccc1 | [CH2]O + O[CH]CCc1ccccc1 | 3.695 |
| carbamoyl | NC(=O)CC(O)CO | NC(=O)C[CH]O + [CH2]O | 3.696 |
| ethyl | CCCC(O)CO | CCC[CH]O + [CH2]O | 3.697 |
| formyl | O=CCC(O)CO | O=CC[CH]O + [CH2]O | 3.698 |
| carboxy | O=C(O)CC(O)CO | O=C(O)C[CH]O + [CH2]O | 3.700 |
| methoxy | COCC(O)CO | COC[CH]O + [CH2]O | 3.702 |
| acetyl | CC(=O)CC(O)CO | CC(=O)C[CH]O + [CH2]O | 3.706 |
| acetamido | CC(=O)NCC(O)CO | CC(=O)NC[CH]O + [CH2]O | 3.706 |
| methyl | CCC(O)CO | CC[CH]O + [CH2]O | 3.707 |
| methoxycarbonyl | COC(=O)CC(O)CO | COC(=O)C[CH]O + [CH2]O | 3.709 |
| phenyl | OCC(O)Cc1ccccc1 | [CH2]O + O[CH]Cc1ccccc1 | 3.722 |
| ethynyl | C#CCC(O)CO | C#CC[CH]O + [CH2]O | 3.726 |
| cyano | N#CCC(O)CO | N#CC[CH]O + [CH2]O | 3.761 |

| substituent | molecule | product | bond dissociation enthalpy (eV) |
| --- | --- | --- | --- |
| silyl | C=CSC([SiH3])C=C | [CH]=C + C=CC([SiH3])[S] | 3.606 |
| methylthio | C=CSC(C=C)SC | [CH]=C + C=CC([S])SC | 3.625 |
| mercapto | C=CSC(S)C=C | [CH]=C + C=CC([S])S | 3.635 |
| dimethylphosphino | C=CSC(C=C)P(C)C | [CH]=C + C=CC([S])P(C)C | 3.668 |
| vinyl | C=CSC(C=C)C=C | [CH]=C + C=CC([S])C=C | 3.699 |
| bromo | C=CSC(Br)C=C | [CH]=C + C=CC([S])Br | 3.702 |
| difluoromethyl | C=CSC(C=C)C(F)F | [CH]=C + C=CC([S])C(F)F | 3.703 |
| 4-aminophenyl | C=CSC(C=C)c1ccc(N)cc1 | [CH]=C + C=CC([S])c1ccc(N)cc1 | 3.707 |
| dimethylamino | C=CSC(C=C)N(C)C | [CH]=C + C=CC([S])N(C)C | 3.709 |
| trifluoromethyl | C=CSC(C=C)C(F)(F)F | [CH]=C + C=CC([S])C(F)(F)F | 3.710 |
| tert-butyl | C=CSC(C=C)C(C)(C)C | [CH]=C + C=CC([S])C(C)(C)C | 3.714 |
| phenoxy | C=CSC(C=C)Oc1ccccc1 | [CH]=C + C=CC([S])Oc1ccccc1 | 3.715 |
| 4-methoxyphenyl | C=CSC(C=C)c1ccc(OC)cc1 | [CH]=C + C=CC([S])c1ccc(OC)cc1 | 3.720 |
| trifluoromethoxy | C=CSC(C=C)OC(F)(F)F | [CH]=C + C=CC([S])OC(F)(F)F | 3.721 |
| chloromethyl | C=CSC(C=C)CCl | [CH]=C + C=CC([S])CCl | 3.722 |
| 4-methylphenyl | C=CSC(C=C)c1ccc(C)cc1 | [CH]=C + C=CC([S])c1ccc(C)cc1 | 3.727 |
| 2-thienyl | C=CSC(C=C)c1cccs1 | [CH]=C + C=CC([S])c1cccs1 | 3.728 |
| aminomethyl | C=CSC(C=C)CN | [CH]=C + C=CC([S])CN | 3.732 |
| carboxymethyl | C=CSC(C=C)CC(=O)O | [CH]=C + C=CC([S])CC(=O)O | 3.734 |
| 4-fluorophenyl | C=CSC(C=C)c1ccc(F)cc1 | [CH]=C + C=CC([S])c1ccc(F)cc1 | 3.735 |
| 4-chlorophenyl | C=CSC(C=C)c1ccc(Cl)cc1 | [CH]=C + C=CC([S])c1ccc(Cl)cc1 | 3.736 |
| fluoromethyl | C=CSC(C=C)CF | [CH]=C + C=CC([S])CF | 3.736 |
| formyl | C=CSC(C=C)C=O | [CH]=C + C=CC([S])C=O | 3.737 |
| H | C=CCSC=C | C=CC[S] + [CH]=C | 3.737 |
| methoxy | C=CSC(C=C)OC | [CH]=C + C=CC([S])OC | 3.740 |
| benzyl | C=CSC(C=C)Cc1ccccc1 | [CH]=C + C=CC([S])Cc1ccccc1 | 3.741 |
| hydroxymethyl | C=CSC(C=C)CO | [CH]=C + C=CC([S])CO | 3.742 |
| 4-(trifluoromethyl)phenyl | C=CSC(C=C)c1ccc(C(F)(F)F)cc1 | [CH]=C + C=CC([S])c1ccc(C(F)(F)F)cc1 | 3.743 |
| 2-furyl | C=CSC(C=C)c1ccco1 | [CH]=C + C=CC([S])c1ccco1 | 3.744 |
| propargyl | C#CCC(C=C)SC=C | C#CCC([S])C=C + [CH]=C | 3.746 |
| cyclobutyl | C=CSC(C=C)C1CCC1 | [CH]=C + C=CC([S])C1CCC1 | 3.746 |
| 4-pyridyl | C=CSC(C=C)c1ccncc1 | [CH]=C + C=CC([S])c1ccncc1 | 3.746 |
| ethyl | C=CSC(C=C)CC | [CH]=C + C=CC([S])CC | 3.747 |
| 4-nitrophenyl | C=CSC(C=C)c1ccc([N+](=O)[O-])cc1 | [CH]=C + C=CC([S])c1ccc([N+](=O)[O-])cc1 | 3.748 |
| amino | C=CSC(N)C=C | [CH]=C + C=CC(N)[S] | 3.749 |
| chloro | C=CSC(Cl)C=C | [CH]=C + C=CC([S])Cl | 3.753 |
| methyl | C=CSC(C)C=C | [CH]=C + C=CC(C)[S] | 3.753 |
| nitro | C=CSC(C=C)[N+](=O)[O-] | [CH]=C + C=CC([S])[N+](=O)[O-] | 3.769 |
| acetamido | C=CSC(C=C)NC(C)=O | [CH]=C + C=CC([S])NC(C)=O | 3.780 |
| methylsulfonyl | C=CSC(C=C)S(C)(=O)=O | [CH]=C + C=CC([S])S(C)(=O)=O | 3.793 |

| substituent | molecule | product | bond dissociation enthalpy (eV) |
| --- | --- | --- | --- |
| ethynyl | C#CC(Br)C[Si](C)(C)C | C#C[C](Br)C[Si](C)(C)C + [H] | 3.666 |
| 4-methoxyphenyl | COc1ccc(C(Br)C[Si](C)(C)C)cc1 | COc1ccc([C](Br)C[Si](C)(C)C)cc1 + [H] | 3.745 |
| methylthio | CSC(Br)C[Si](C)(C)C | CS[C](Br)C[Si](C)(C)C + [H] | 3.947 |
| allyl | C=CCC(Br)C[Si](C)(C)C | C=CC[C](Br)C[Si](C)(C)C + [H] | 4.119 |
| H | C[Si](C)(C)CCBr | C[Si](C)(C)C[CH]Br + [H] | 4.195 |
| acetamido | CC(=O)NC(Br)C[Si](C)(C)C | CC(=O)N[C](Br)C[Si](C)(C)C + [H] | 4.236 |